Bond dissociation enthalpy by substituent, computed (isolated molecules, 298.15 K, from a machine-learned potential, ±0.5 kcal/mol)

substituent: molecule | product | bond dissociation enthalpy (kcal/mol)
bromo: CS(=O)(=O)CC(=O)Nc1cccc(Br)c1 | CS(=O)(=O)CC([NH])=O + Brc1c[c]ccc1 | 113.0
chloro: CS(=O)(=O)CC(=O)Nc1cccc(Cl)c1 | CS(=O)(=O)CC([NH])=O + Clc1c[c]ccc1 | 113.1
H: CS(=O)(=O)CC(=O)Nc1ccccc1 | CS(=O)(=O)CC([NH])=O + [c]1ccccc1 | 113.2
methylsulfonyl: CS(=O)(=O)CC(=O)Nc1cccc(S(C)(=O)=O)c1 | CS(=O)(=O)CC([NH])=O + CS(=O)(=O)c1c[c]ccc1 | 113.2
ethynyl: C#Cc1cccc(NC(=O)CS(C)(=O)=O)c1 | C#Cc1c[c]ccc1 + CS(=O)(=O)CC([NH])=O | 113.2
hydroxymethyl: CS(=O)(=O)CC(=O)Nc1cccc(CO)c1 | CS(=O)(=O)CC([NH])=O + OCc1c[c]ccc1 | 113.2
formyl: CS(=O)(=O)CC(=O)Nc1cccc(C=O)c1 | CS(=O)(=O)CC([NH])=O + O=Cc1c[c]ccc1 | 113.2
nitro: CS(=O)(=O)CC(=O)Nc1cccc([N+](=O)[O-])c1 | CS(=O)(=O)CC([NH])=O + O=[N+]([O-])c1c[c]ccc1 | 113.3
cyano: CS(=O)(=O)CC(=O)Nc1cccc(C#N)c1 | CS(=O)(=O)CC([NH])=O + N#Cc1c[c]ccc1 | 113.3
carboxy: CS(=O)(=O)CC(=O)Nc1cccc(C(=O)O)c1 | CS(=O)(=O)CC([NH])=O + O=C(O)c1c[c]ccc1 | 113.3
methyl: Cc1cccc(NC(=O)CS(C)(=O)=O)c1 | Cc1c[c]ccc1 + CS(=O)(=O)CC([NH])=O | 113.3
methoxycarbonyl: COC(=O)c1cccc(NC(=O)CS(C)(=O)=O)c1 | COC(=O)c1c[c]ccc1 + CS(=O)(=O)CC([NH])=O | 113.3
fluoro: CS(=O)(=O)CC(=O)Nc1cccc(F)c1 | CS(=O)(=O)CC([NH])=O + Fc1c[c]ccc1 | 113.3
cyclopropyl: CS(=O)(=O)CC(=O)Nc1cccc(C2CC2)c1 | CS(=O)(=O)CC([NH])=O + [c]1cccc(C2CC2)c1 | 113.3
trifluoromethyl: CS(=O)(=O)CC(=O)Nc1cccc(C(F)(F)F)c1 | CS(=O)(=O)CC([NH])=O + FC(F)(F)c1c[c]ccc1 | 113.4
ethyl: CCc1cccc(NC(=O)CS(C)(=O)=O)c1 | CCc1c[c]ccc1 + CS(=O)(=O)CC([NH])=O | 113.4
mercapto: CS(=O)(=O)CC(=O)Nc1cccc(S)c1 | CS(=O)(=O)CC([NH])=O + Sc1c[c]ccc1 | 113.4
acetyl: CC(=O)c1cccc(NC(=O)CS(C)(=O)=O)c1 | CC(=O)c1c[c]ccc1 + CS(=O)(=O)CC([NH])=O | 113.5
aminomethyl: CS(=O)(=O)CC(=O)Nc1cccc(CN)c1 | CS(=O)(=O)CC([NH])=O + NCc1c[c]ccc1 | 113.5
vinyl: C=Cc1cccc(NC(=O)CS(C)(=O)=O)c1 | C=Cc1c[c]ccc1 + CS(=O)(=O)CC([NH])=O | 113.5
isopropyl: CC(C)c1cccc(NC(=O)CS(C)(=O)=O)c1 | CC(C)c1c[c]ccc1 + CS(=O)(=O)CC([NH])=O | 113.5
acetoxy: CC(=O)Oc1cccc(NC(=O)CS(C)(=O)=O)c1 | CC(=O)Oc1c[c]ccc1 + CS(=O)(=O)CC([NH])=O | 113.5
tert-butyl: CC(C)(C)c1cccc(NC(=O)CS(C)(=O)=O)c1 | CC(C)(C)c1c[c]ccc1 + CS(=O)(=O)CC([NH])=O | 113.6
methylthio: CSc1cccc(NC(=O)CS(C)(=O)=O)c1 | CSc1c[c]ccc1 + CS(=O)(=O)CC([NH])=O | 113.7
methoxy: COc1cccc(NC(=O)CS(C)(=O)=O)c1 | COc1c[c]ccc1 + CS(=O)(=O)CC([NH])=O | 113.7
amino: CS(=O)(=O)CC(=O)Nc1cccc(N)c1 | CS(=O)(=O)CC([NH])=O + Nc1c[c]ccc1 | 113.8
dimethylamino: CN(C)c1cccc(NC(=O)CS(C)(=O)=O)c1 | CN(C)c1c[c]ccc1 + CS(=O)(=O)CC([NH])=O | 113.8
carbamoyl: CS(=O)(=O)CC(=O)Nc1cccc(C(N)=O)c1 | CS(=O)(=O)CC([NH])=O + NC(=O)c1c[c]ccc1 | 113.9
hydroxy: CS(=O)(=O)CC(=O)Nc1cccc(O)c1 | CS(=O)(=O)CC([NH])=O + Oc1c[c]ccc1 | 113.9
acetamido: CC(=O)Nc1cccc(NC(=O)CS(C)(=O)=O)c1 | CC(=O)Nc1c[c]ccc1 + CS(=O)(=O)CC([NH])=O | 114.0

2-oxopropyl: CNC(=O)CCC(C)=O | C[N]C(=O)CCC(C)=O + [H] | 106.5
carboxymethyl: CNC(=O)CCC(=O)O | C[N]C(=O)CCC(=O)O + [H] | 106.6
cyclobutyl: CNC(=O)CC1CCC1 | C[N]C(=O)CC1CCC1 + [H] | 106.9
4-nitrophenyl: CNC(=O)Cc1ccc([N+](=O)[O-])cc1 | C[N]C(=O)Cc1ccc([N+](=O)[O-])cc1 + [H] | 107.2
propargyl: C#CCCC(=O)NC | C#CCCC(=O)[N]C + [H] | 107.2
4-cyanophenyl: CNC(=O)Cc1ccc(C#N)cc1 | C[N]C(=O)Cc1ccc(C#N)cc1 + [H] | 107.4
allyl: C=CCCC(=O)NC | C=CCCC(=O)[N]C + [H] | 107.5
4-fluorophenyl: CNC(=O)Cc1ccc(F)cc1 | C[N]C(=O)Cc1ccc(F)cc1 + [H] | 107.5
cyanomethyl: CNC(=O)CCC#N | C[N]C(=O)CCC#N + [H] | 107.7
4-methoxyphenyl: CNC(=O)Cc1ccc(OC)cc1 | C[N]C(=O)Cc1ccc(OC)cc1 + [H] | 107.7
4-aminophenyl: CNC(=O)Cc1ccc(N)cc1 | C[N]C(=O)Cc1ccc(N)cc1 + [H] | 107.8
hydroxy: CNC(=O)CO | C[N]C(=O)CO + [H] | 107.8
hydroperoxy: CNC(=O)COO | C[N]C(=O)COO + [H] | 107.8
fluoromethyl: CNC(=O)CCF | C[N]C(=O)CCF + [H] | 108.0
aminomethyl: CNC(=O)CCN | C[N]C(=O)CCN + [H] | 108.2
trifluoromethyl: CNC(=O)CC(F)(F)F | C[N]C(=O)CC(F)(F)F + [H] | 108.3
mercapto: CNC(=O)CS | C[N]C(=O)CS + [H] | 108.4
amino: CNC(=O)CN | C[N]C(=O)CN + [H] | 108.4
carboxy: CNC(=O)CC(=O)O | C[N]C(=O)CC(=O)O + [H] | 108.6
phosphonooxy: CNC(=O)COP(=O)(O)O | C[N]C(=O)COP(=O)(O)O + [H] | 108.7
nitrooxy: CNC(=O)CO[N+](=O)[O-] | C[N]C(=O)CO[N+](=O)[O-] + [H] | 108.7
2-furyl: CNC(=O)Cc1ccco1 | C[N]C(=O)Cc1ccco1 + [H] | 108.8
methoxymethyl: CNC(=O)CCOC | C[N]C(=O)CCOC + [H] | 108.8
dihydroxyboryl: CNC(=O)CB(O)O | C[N]C(=O)CB(O)O + [H] | 108.9
dimethoxyphosphoryl: CNC(=O)CP(=O)(OC)OC | C[N]C(=O)CP(=O)(OC)OC + [H] | 108.9
carbamoyl: CNC(=O)CC(N)=O | C[N]C(=O)CC(N)=O + [H] | 109.1
oxiranyl: CNC(=O)CC1CO1 | C[N]C(=O)CC1CO1 + [H] | 109.2
dimethoxyphosphoryloxy: CNC(=O)COP(=O)(OC)OC | C[N]C(=O)COP(=O)(OC)OC + [H] | 109.3
dimethylphosphoryl: CNC(=O)CP(C)(C)=O | C[N]C(=O)CP(C)(C)=O + [H] | 109.4
propynyl: CC#CCC(=O)NC | CC#CCC(=O)[N]C + [H] | 109.5
ethynyl: C#CCC(=O)NC | C#CCC(=O)[N]C + [H] | 109.5
phenoxy: CNC(=O)COc1ccccc1 | C[N]C(=O)COc1ccccc1 + [H] | 109.6
methylsulfinyl: CNC(=O)CS(C)=O | C[N]C(=O)CS(C)=O + [H] | 110.0
nitro: CNC(=O)C[N+](=O)[O-] | C[N]C(=O)C[N+](=O)[O-] + [H] | 110.1
phosphono: CNC(=O)CP(=O)(O)O | C[N]C(=O)CP(=O)(O)O + [H] | 110.3
methoxy: CNC(=O)COC | C[N]C(=O)COC + [H] | 110.4
methoxycarbonyl: CNC(=O)CC(=O)OC | C[N]C(=O)CC(=O)OC + [H] | 110.4
dimethylamino: CNC(=O)CN(C)C | C[N]C(=O)CN(C)C + [H] | 110.4
azido: CNC(=O)CN=[N+]=[N-] | C[N]C(=O)CN=[N+]=[N-] + [H] | 110.5
fluoro: CNC(=O)CF | C[N]C(=O)CF + [H] | 111.2

fluoro: CN(C)CC(=O)NCF | CN(C)C[C]=O + [NH]CF | 97.4
H: CNC(=O)CN(C)C | C[NH] + CN(C)C[C]=O | 97.7
methyl: CCNC(=O)CN(C)C | CC[NH] + CN(C)C[C]=O | 97.9
aminomethyl: CN(C)CC(=O)NCCN | CN(C)C[C]=O + [NH]CCN | 97.9
ethynyl: C#CCNC(=O)CN(C)C | C#CC[NH] + CN(C)C[C]=O | 98.0
ethyl: CCCNC(=O)CN(C)C | CCC[NH] + CN(C)C[C]=O | 98.0
carbamoyl: CN(C)CC(=O)NCC(N)=O | CN(C)C[C]=O + [NH]CC(N)=O | 98.1
amino: CN(C)CC(=O)NCN | CN(C)C[C]=O + [NH]CN | 98.2
chloro: CN(C)CC(=O)NCCl | CN(C)C[C]=O + [NH]CCl | 98.2
vinyl: C=CCNC(=O)CN(C)C | C=CC[NH] + CN(C)C[C]=O | 98.3
isopropyl: CC(C)CNC(=O)CN(C)C | CC(C)C[NH] + CN(C)C[C]=O | 98.3
cyclopropyl: CN(C)CC(=O)NCC1CC1 | CN(C)C[C]=O + [NH]CC1CC1 | 98.3
tert-butyl: CN(C)CC(=O)NCC(C)(C)C | CN(C)C[C]=O + CC(C)(C)C[NH] | 98.4
mercapto: CN(C)CC(=O)NCS | CN(C)C[C]=O + [NH]CS | 98.4
carboxy: CN(C)CC(=O)NCC(=O)O | CN(C)C[C]=O + [NH]CC(=O)O | 98.4
methoxycarbonyl: COC(=O)CNC(=O)CN(C)C | COC(=O)C[NH] + CN(C)C[C]=O | 98.4
formyl: CN(C)CC(=O)NCC=O | CN(C)C[C]=O + [NH]CC=O | 98.5
methylthio: CSCNC(=O)CN(C)C | CSC[NH] + CN(C)C[C]=O | 98.6
acetyl: CC(=O)CNC(=O)CN(C)C | CC(=O)C[NH] + CN(C)C[C]=O | 98.6
nitro: CN(C)CC(=O)NC[N+](=O)[O-] | CN(C)C[C]=O + [NH]C[N+](=O)[O-] | 98.6
cyano: CN(C)CC(=O)NCC#N | CN(C)C[C]=O + N#CC[NH] | 98.7
hydroxymethyl: CN(C)CC(=O)NCCO | CN(C)C[C]=O + [NH]CCO | 98.7
methoxy: COCNC(=O)CN(C)C | COC[NH] + CN(C)C[C]=O | 98.7
bromo: CN(C)CC(=O)NCBr | CN(C)C[C]=O + [NH]CBr | 98.8
dimethylamino: CN(C)CNC(=O)CN(C)C | CN(C)C[NH] + CN(C)C[C]=O | 98.8
phenyl: CN(C)CC(=O)NCc1ccccc1 | CN(C)C[C]=O + [NH]Cc1ccccc1 | 99.1
hydroxy: CN(C)CC(=O)NCO | CN(C)C[C]=O + [NH]CO | 99.2
4-aminophenyl: CN(C)CC(=O)NCc1ccc(N)cc1 | CN(C)C[C]=O + [NH]Cc1ccc(N)cc1 | 99.4
trifluoromethyl: CN(C)CC(=O)NCC(F)(F)F | CN(C)C[C]=O + [NH]CC(F)(F)F | 99.5
benzyl: CN(C)CC(=O)NCCc1ccccc1 | CN(C)C[C]=O + [NH]CCc1ccccc1 | 99.6
acetoxy: CC(=O)OCNC(=O)CN(C)C | CC(=O)OC[NH] + CN(C)C[C]=O | 100.2
methylsulfonyl: CN(C)CC(=O)NCS(C)(=O)=O | CN(C)C[C]=O + CS(=O)(=O)C[NH] | 100.4
acetamido: CC(=O)NCNC(=O)CN(C)C | CC(=O)NC[NH] + CN(C)C[C]=O | 100.7